Calculated positions (Å), relaxed molecules. Atoms in the order of the SMILES, hydrogens last

**COCC[C@@H](N=O)C(F)(F)F**

{"atoms": ["C", "O", "C", "C", "C", "N", "O", "C", "F", "F", "F", "H", "H", "H", "H", "H", "H", "H", "H"],
 "positions": [[0.918, -1.661, -2.25], [0.551, -0.535, -1.483], [1.13, -0.571, -0.2], [0.619, 0.619, 0.582], [-0.899, 0.589, 0.739], [-1.229, -0.463, 1.747], [-1.55, -1.506, 1.236], [-1.432, 1.901, 1.27], [-0.834, 2.269, 2.404], [-1.243, 2.88, 0.379], [-2.742, 1.822, 1.511], [0.437, -1.563, -3.218], [2.002, -1.706, -2.389], [0.584, -2.584, -1.771], [0.875, -1.512, 0.3], [2.222, -0.519, -0.273], [0.891, 1.535, 0.059], [1.085, 0.643, 1.567], [-1.388, 0.362, -0.207]]}

Double bond: N6=O7

Angles: C1–O2–C3 112°, O2–C3–C4 108°, C3–C4–C5 112°, C4–C5–N6 108°, C4–C5–C8 112°, N6–C5–C8 107°, C5–N6–O7 112°, C5–C8–F9 112°, C5–C8–F10 111°, C5–C8–F11 111°, F9–C8–F10 108°, F9–C8–F11 108°, F10–C8–F11 108°

C5 [C@@H]: H19, N6, C8 clockwise seen from C4

**N#CC[C@@H]1CC[C@@H](S)C1**

{"atoms": ["N", "C", "C", "C", "C", "C", "C", "S", "C", "H", "H", "H", "H", "H", "H", "H", "H", "H", "H", "H"],
 "positions": [[2.984, 0.409, 1.387], [1.886, 0.677, 1.627], [0.476, 0.988, 1.875], [-0.42, 0.44, 0.76], [-0.277, -1.087, 0.553], [0.197, -1.265, -0.894], [-0.346, -0.041, -1.627], [-2.14, -0.14, -1.938], [-0.111, 1.075, -0.61], [0.375, 2.07, 1.958], [0.197, 0.557, 2.836], [-1.446, 0.673, 1.042], [-1.241, -1.571, 0.699], [0.427, -1.53, 1.258], [-0.123, -2.207, -1.337], [1.288, -1.227, -0.937], [0.159, 0.148, -2.571], [-2.121, -1.294, -2.613], [-0.706, 1.968, -0.804], [0.943, 1.358, -0.662]]}

Triple bond: N1#C2

Angles: N1–C2–C3 177°, C2–C3–C4 111°, C3–C4–C5 113°, C3–C4–C9 112°, C5–C4–C9 106°, C4–C5–C6 106°, C5–C6–C7 104°, C6–C7–S8 113°, C6–C7–C9 102°, S8–C7–C9 108°, C4–C9–C7 105°

C7 [C@@H]: H17, S8, C9 clockwise seen from C6

**C/C(=C/N)c1ccccc1**

{"atoms": ["C", "C", "C", "N", "C", "C", "C", "C", "C", "C", "H", "H", "H", "H", "H", "H", "H", "H", "H", "H", "H"],
 "positions": [[0.122, 2.485, 0.476], [-0.373, 1.27, -0.256], [-1.291, 1.404, -1.229], [-1.843, 0.395, -2.021], [0.175, -0.045, 0.14], [0.351, -0.371, 1.49], [0.869, -1.603, 1.869], [1.236, -2.536, 0.905], [1.082, -2.223, -0.44], [0.561, -0.991, -0.818], [1.209, 2.564, 0.416], [-0.311, 3.391, 0.054], [-0.139, 2.457, 1.535], [-1.639, 2.397, -1.484], [-2.783, 0.595, -2.32], [-1.776, -0.529, -1.623], [0.071, 0.343, 2.253], [0.988, -1.835, 2.919], [1.642, -3.494, 1.2], [1.38, -2.933, -1.199], [0.471, -0.745, -1.867]]}

Double bond: C2=C3
Aromatic bonds: C5:C6, C5:C10, C6:C7, C7:C8, C8:C9, C9:C10

Angles: C1–C2–C3 120°, C1–C2–C5 118°, C3–C2–C5 122°, C2–C3–N4 127°, C2–C5–C6 121°, C2–C5–C10 121°, C6–C5–C10 118°, C5–C6–C7 121°, C6–C7–C8 120°, C7–C8–C9 119°, C8–C9–C10 120°, C5–C10–C9 121°

C2=C3 Z: C5 and N4 on the same side

**COC(=O)[C@@H](C#N)CN**

{"atoms": ["C", "O", "C", "O", "C", "C", "N", "C", "N", "H", "H", "H", "H", "H", "H", "H", "H"],
 "positions": [[1.762, -2.273, 0.518], [0.62, -1.46, 0.832], [0.478, -0.381, 0.067], [1.2, -0.088, -0.849], [-0.731, 0.44, 0.503], [-0.472, 1.02, 1.823], [-0.266, 1.517, 2.845], [-1.057, 1.527, -0.522], [-1.423, 0.895, -1.78], [2.674, -1.703, 0.667], [1.716, -3.11, 1.203], [1.708, -2.609, -0.512], [-1.577, -0.243, 0.586], [-0.203, 2.206, -0.592], [-1.907, 2.094, -0.148], [-1.934, 1.541, -2.363], [-0.588, 0.626, -2.282]]}

Double bond: C3=O4
Triple bond: C6#N7

Angles: C1–O2–C3 115°, O2–C3–O4 125°, O2–C3–C5 111°, O4–C3–C5 124°, C3–C5–C6 109°, C3–C5–C8 111°, C6–C5–C8 111°, C5–C6–N7 178°, C5–C8–N9 109°

C5 [C@@H]: H13, C6, C8 clockwise seen from C3